Deprotonation enthalpies of CCCNC(=O)CCO (computed, gas phase, 298.15 K, ±2 kJ/mol):

ion formed,atom,deprotonation enthalpy (kJ/mol)
CCC[N-]C(=O)CCO,N,1468.9
CCCNC(=O)[CH-]CO,C,1544.9